## Computed isomers of C18H22N2O2S2 (isolated molecules, 298.15 K, machine-learned potential, ±0.3 kcal/mol)

isomer: enthalpy above the lowest of these (kcal/mol)
- C=CC(=O)[C@H]1S[C@@H]2CCN[C@@H]2[C@@H](Oc2cccc3c2NCCC3)S1: 0.0
- C=CC(=O)[C@H]1S[C@@H]2CCN[C@H]2[C@@H](Oc2cccc3c2NCCC3)S1: 1.3
- C=CC(=O)[C@H]1S[C@H](Oc2cccc3c2NCCC3)[C@H]2NCC[C@@H]2S1: 2.8
- C=CC(=O)[C@H]1S[C@H]2CCN[C@H]2[C@H](Oc2cccc3c2NCCC3)S1: 4.4